Bonds broken and formed (computed, isolated molecules, 298.15 K, bond dissociation enthalpies in kJ/mol, ±2 kJ/mol)

CC1CC(CN)C(=O)O1 + Br → NCC1CC(Br)OC1=O + C
Broken: C-C in CC1CC(CN)C(=O)O1 377.7, Br-H in Br 364.7
Formed: C-Br in NCC1CC(Br)OC1=O 289.9, C-H in C 438.0
ΔH = 742.4 - 727.9 = 14.5 kJ/mol